Calculated conformers of CC(C)(C)CC(=O)/C=C\N (isolated molecules, atoms numbered as in the SMILES, hydrogens last, from a machine-learned potential, ±0.004 eV)

| conformer | shape | relative energy (eV) |
| --- | --- | --- |
| 1 | C1-C2-C5-C6 -62°; C2-C5-C6-O7 82°; C5-C6-C8-C9 179°; C8-C9-N10-H24 1°; hydrogen bond N10-H···O7 1.91 Å | 0.000 |
| 2 | C1-C2-C5-C6 -61°; C2-C5-C6-O7 -1°; C5-C6-C8-C9 0°; C8-C9-N10-H24 17° | 0.363 |